## Geometry (computed, gas phase, Å, at the energy minimum)

24
C8H6F2N4O2S2
C -0.0459 -1.5941 -0.8693
F -0.3425 -4.5992 2.3376
C -1.0775 2.7229 0.5779
H -2.0647 1.3539 -0.7706
H 2.1926 3.5008 0.2873
F -0.2716 -2.6941 3.3895
S -0.6509 -0.7521 -2.3109
N 1.4450 -2.4203 0.5236
S -1.0999 -2.2066 0.3359
H 1.0424 0.6274 -2.6530
C 0.1302 3.3393 0.8824
H 1.3664 -3.6476 2.7513
O -0.1695 -1.4264 -3.4593
C 0.0391 1.5803 -1.1760
H -1.9669 2.9401 1.1515
N 1.2236 -1.7616 -0.6480
N 1.2025 2.1606 -0.9082
H 0.2151 4.0411 1.6978
C 0.3455 -3.4388 2.4417
N 0.1027 0.6885 -2.2771
C -1.1427 1.8315 -0.4819
O -2.0380 -0.5669 -2.0564
C 0.3305 -2.7143 1.1336
C 1.2345 3.0355 0.1006
SMILES: O=S(=O)(Nc1ccccn1)c1nnc(C(F)F)s1

26
C6H12BNO6
O 1.7676 3.1452 -0.5468
O -0.6044 -1.0284 0.0985
H 2.6211 0.2609 -2.2091
O -0.5928 0.6172 1.8599
H -0.9631 -0.1269 2.3596
C 1.9353 0.1970 -1.3677
H 1.5478 2.0463 1.1865
H -1.7716 1.9217 -1.1105
C -0.8888 2.3890 -0.6754
H -1.1280 -4.4571 1.7182
H 1.8436 -0.8365 -1.0358
N 0.6464 0.7464 -1.6977
C 1.5126 1.9209 0.1049
H -0.5230 3.1544 -1.3576
B -0.3561 0.2624 0.5880
H 0.7843 1.5124 -2.3483
H -1.1739 2.8706 0.2582
O 2.4651 0.9510 -0.2443
H -1.7412 -5.0406 0.1455
C -1.7462 -4.2238 0.8564
O -1.2024 -3.1034 0.1443
C -1.1108 -1.9975 0.8609
O -1.4389 -1.8965 2.0217
H -2.7579 -4.0032 1.1839
H 2.6818 3.3729 -0.3630
C 0.1933 1.3456 -0.4305
SMILES: COC(=O)OB(O)[C@]1(C)NCO[C@H]1O

26
C6H12BNO6
H 3.9843 0.4514 1.0241
O 3.0553 -1.0996 0.0694
C -4.6580 -0.6046 -0.3002
H -5.0579 0.3942 -0.1514
H 4.2136 0.4317 -0.7421
C 1.1362 0.3996 1.9254
H -5.2178 -1.3330 0.2730
O 1.2219 -1.3002 -1.3443
C 3.4998 0.2777 0.0639
N 2.3408 1.1168 -0.0986
C 1.6605 -1.1056 -0.0135
H 1.2885 -1.9028 0.6307
H 2.0606 0.0487 2.3853
O -2.7552 0.9020 -1.2872
H -4.6754 -0.8490 -1.3581
H 0.9784 1.4333 2.2272
O -1.2615 -0.0172 0.1488
H 1.6515 -2.0891 -1.6822
H 2.1857 1.2974 -1.0825
O -3.3166 -0.6807 0.2025
H -1.0868 1.6938 -1.6208
C 1.2210 0.3058 0.4037
B -0.1318 0.6844 -0.3119
C -2.4673 0.1382 -0.3941
H 0.3159 -0.2084 2.3044
O -0.1858 1.6152 -1.2716
SMILES: COC(=O)OB(O)[C@]1(C)NCO[C@@H]1O

22
C9H10O3
C 2.6316 -1.1081 -0.0730
O -0.2767 2.0343 -0.2455
C -0.1452 1.2684 0.9484
H 2.7150 -3.2337 0.2326
C -2.5115 1.3914 -0.9541
C 0.8990 -2.3876 1.0007
H -4.1144 0.8647 -1.7552
O -3.1789 0.8479 -1.9929
C 0.1557 -1.2229 1.1769
H -0.8129 -1.2674 1.6586
H 0.5078 -3.3344 1.3453
C 2.1375 -2.3314 0.3750
H 3.5947 -1.0608 -0.5614
H 2.2698 1.0036 -0.2375
O -3.0523 1.7944 0.0384
C 0.6469 0.0038 0.7412
H -1.1284 1.0395 1.3627
H 0.3693 1.9312 1.6418
H -0.7074 0.3668 -1.4074
C -1.0243 1.4016 -1.2385
C 1.8918 0.0519 0.1118
H -0.8672 1.9469 -2.1678
SMILES: O=C(O)COCc1ccccc1

30
C12H13NO4
C -1.2822 -0.2738 0.0305
H 5.6363 -2.4482 1.6432
H 6.6919 -1.3078 0.7617
O 3.2600 -2.5786 0.5649
C 2.4477 -0.3403 0.4295
O -2.1744 0.7310 0.0092
O 4.7283 -0.8831 0.6258
H -0.3590 2.2952 0.1216
H -5.3635 1.0745 -2.3823
C 5.7634 -1.8660 0.7343
C 0.4310 1.5649 0.2100
C 1.7542 1.9661 0.3470
C -3.5228 0.2864 -0.1521
C -5.1219 0.5674 -1.4517
N -3.8457 -0.1845 -1.4832
C -4.5340 1.4176 -0.3050
H -4.0541 2.3219 -0.6671
H -5.1685 1.6356 0.5472
H 1.9986 3.0182 0.3674
C 3.4899 -1.3955 0.5455
H -3.8860 -1.1876 -1.5944
H -5.9781 -0.0257 -1.1261
C 2.7640 1.0181 0.4571
H -3.7378 -0.4200 0.6502
C 1.1249 -0.7460 0.2894
O -1.5934 -1.4366 -0.0590
C 0.1170 0.2063 0.1804
H 0.8809 -1.7982 0.2640
H 5.7393 -2.5344 -0.1220
H 3.7939 1.3228 0.5638
SMILES: COC(=O)c1cccc(C(=O)O[C@H]2CCN2)c1

30
C9H17NOS2
C -0.8634 -1.3918 -0.4184
C 0.0063 1.1942 1.2750
H 1.5811 1.0399 -0.1627
S -1.2864 -0.3789 -4.6458
C -0.2670 1.4316 -1.1794
H 0.6780 0.5252 -2.8043
H 0.0705 2.4693 -1.2273
H -1.3188 1.4692 -0.8856
H -1.0563 0.9486 1.3665
H 0.0854 2.2803 1.3519
H -0.9467 -2.3706 0.0571
C 0.7242 0.5499 2.4415
O 0.1095 1.0441 3.6240
S -1.2485 -1.7479 -2.1513
H 1.2105 -2.5135 0.9381
C -1.2735 -0.0455 -2.8615
H -0.4148 -1.2527 2.4058
H 1.1590 -1.4295 3.1742
H 0.5262 0.6237 4.3789
H 1.1271 -1.0777 -1.0798
C 0.5352 0.7216 -0.0802
C 0.6373 -0.9626 2.3353
H 2.2961 -1.1381 0.9882
H -1.5332 0.8907 -4.9910
H -1.6488 -0.7676 0.0100
C 0.5389 -0.8084 -0.2002
H 1.7812 0.8464 2.4208
C 1.2406 -1.4253 1.0140
N -0.2296 0.8679 -2.5211
H -2.2201 0.4075 -2.5724
SMILES: O[C@H]1CC[C@H]2CS[C@H](S)NC[C@H]2C1